**Calculated conformers (gas phase, atoms numbered as in the SMILES, hydrogens last, from a machine-learned potential, ±0.1 kcal/mol)**

O=C(/C=C\F)OCBr:

| conformer | shape | ΔE (kcal/mol) |
| --- | --- | --- |
| 1 | O1-C2-C3-C4 -180°; O1-C2-O6-C7 -2°; C2-O6-C7-Br8 -85° | 0.00 |
| 2 | O1-C2-C3-C4 -1°; O1-C2-O6-C7 0°; C2-O6-C7-Br8 180° | 1.83 |
| 3 | O1-C2-C3-C4 -180°; O1-C2-O6-C7 0°; C2-O6-C7-Br8 -179° | 2.04 |

O=C(/C=C\F)OC[C@H]1CO1:

| conformer | shape | ΔE (kcal/mol) |
| --- | --- | --- |
| 1 | O1-C2-C3-C4 -2°; O1-C2-O6-C7 1°; C2-O6-C7-C8 -80°; O6-C7-C8-C9 -146° | 0.00 |
| 2 | O1-C2-C3-C4 2°; O1-C2-O6-C7 -1°; C2-O6-C7-C8 -85°; O6-C7-C8-C9 101° | 0.07 |
| 3 | O1-C2-C3-C4 -179°; O1-C2-O6-C7 1°; C2-O6-C7-C8 -79°; O6-C7-C8-C9 -148° | 0.22 |
| 4 | O1-C2-C3-C4 3°; O1-C2-O6-C7 0°; C2-O6-C7-C8 -179°; O6-C7-C8-C9 -151° | 0.23 |

O=C(/C=C\F)OCCCO:

| conformer | shape | ΔE (kcal/mol) |
| --- | --- | --- |
| 1 | O1-C2-C3-C4 179°; O1-C2-O6-C7 2°; C2-O6-C7-C8 -96°; O6-C7-C8-C9 66°; C7-C8-C9-O10 59°; hydrogen bond O10-H···O1 1.99 Å | 0.00 |
| 2 | O1-C2-C3-C4 166°; O1-C2-O6-C7 -5°; C2-O6-C7-C8 -86°; O6-C7-C8-C9 -61°; C7-C8-C9-O10 72° | 2.20 |
| 3 | O1-C2-C3-C4 168°; O1-C2-O6-C7 -2°; C2-O6-C7-C8 -83°; O6-C7-C8-C9 -63°; C7-C8-C9-O10 -64° | 2.73 |
| 4 | O1-C2-C3-C4 1°; O1-C2-O6-C7 0°; C2-O6-C7-C8 -81°; O6-C7-C8-C9 -62°; C7-C8-C9-O10 -62° | 2.84 |
| 5 | O1-C2-C3-C4 176°; O1-C2-O6-C7 0°; C2-O6-C7-C8 177°; O6-C7-C8-C9 56°; C7-C8-C9-O10 58° | 3.11 |